Conformers (calculated, isolated molecules, atoms numbered as in the SMILES, hydrogens last, from a machine-learned potential, ±0.004 eV)

Cc1cnnc([C@@H](O)C(F)F)n1:

conformer: shape, ΔE (eV)
1: N5-C6-C7-O8 -21°; C6-C7-O8-H18 25°; C6-C7-C9-F10 -53°; hydrogen bond O8-H···N5 2.06 Å, 0.000
2: N5-C6-C7-O8 166°; C6-C7-O8-H18 26°; C6-C7-C9-F10 -64°; hydrogen bond O8-H···N12 2.11 Å, 0.014
3: N5-C6-C7-O8 -32°; C6-C7-O8-H18 30°; C6-C7-C9-F10 54°; hydrogen bond O8-H···N5 2.12 Å, 0.029
4: N5-C6-C7-O8 139°; C6-C7-O8-H18 37°; C6-C7-C9-F10 173°; hydrogen bond O8-H···N12 2.22 Å, 0.071
5: N5-C6-C7-O8 110°; C6-C7-O8-H18 -176°; C6-C7-C9-F10 -179°, 0.089

Cc1cnnc(C=O)c1:

1: N5-C6-C7-O8 180°, 0.000
2: N5-C6-C7-O8 -1°, 0.247